**Bond strengths, computed (isolated molecules, 298.15 K, some bonds left out, ±0.02 eV)**

**COC(=O)C=CCC(=O)OC**

| bond | radicals formed | bond dissociation enthalpy (eV) |
| --- | --- | --- |
| C-O | [CH3] + COC(=O)CC=CC([O])=O | 3.816 |
| C-O | C[O] + COC(=O)CC=C[C]=O | 4.327 |
| C-C | CO[C]=O + [CH]=CCC(=O)OC | 4.598 |
| C-C | [CH]=CC(=O)OC + [CH2]C(=O)OC | 4.266 |
| C-C | [CH2]C=CC(=O)OC + CO[C]=O | 3.306 |
| C-O | COC(=O)C=CC[C]=O + C[O] | 4.358 |
| C-O | COC(=O)C=CCC([O])=O + [CH3] | 3.840 |
| C-H | COC(=O)[C]=CCC(=O)OC + [H] | 4.879 |
| C-H | COC(=O)C=[C]CC(=O)OC + [H] | 4.767 |
| C-H | COC(=O)[CH]C=CC(=O)OC + [H] | 3.539 |
| C-H | [CH2]OC(=O)CC=CC(=O)OC + [H] | 4.313 |

**COC(=O)C=CCC(F)(F)F**

| bond | radicals formed | bond dissociation enthalpy (eV) |
| --- | --- | --- |
| C-O | [CH3] + [O]C(=O)C=CCC(F)(F)F | 3.847 |
| C-O | C[O] + O=[C]C=CCC(F)(F)F | 4.351 |
| C-C | CO[C]=O + [CH]=CCC(F)(F)F | 4.588 |
| C-C | [CH]=CC(=O)OC + [CH2]C(F)(F)F | 4.545 |
| C-C | [CH2]C=CC(=O)OC + F[C](F)F | 3.617 |
| C-F | COC(=O)C=CC[C](F)F + [F] | 5.535 |
| C-H | [CH2]OC(=O)C=CCC(F)(F)F + [H] | 4.304 |
| C-H | COC(=O)[C]=CCC(F)(F)F + [H] | 4.885 |
| C-H | COC(=O)C=[C]CC(F)(F)F + [H] | 4.763 |
| C-H | COC(=O)C=C[CH]C(F)(F)F + [H] | 3.782 |

**COC(=O)C=CCC(N)=O**

| bond | radicals formed | bond dissociation enthalpy (eV) |
| --- | --- | --- |
| C-O | [CH3] + NC(=O)CC=CC([O])=O | 3.879 |
| C-O | C[O] + NC(=O)CC=C[C]=O | 4.418 |
| C-C | CO[C]=O + [CH]=CCC(N)=O | 4.689 |
| C-C | [CH]=CC(=O)OC + [CH2]C(N)=O | 4.383 |
| C-C | [CH2]C=CC(=O)OC + N[C]=O | 3.127 |
| C-N | COC(=O)C=CC[C]=O + [NH2] | 4.383 |
| C-H | [CH2]OC(=O)C=CCC(N)=O + [H] | 4.377 |
| C-H | COC(=O)[C]=CCC(N)=O + [H] | 4.833 |
| C-H | COC(=O)C=[C]CC(N)=O + [H] | 4.684 |
| C-H | COC(=O)C=C[CH]C(N)=O + [H] | 3.607 |
| N-H | COC(=O)C=CCC([NH])=O + [H] | 4.986 |

**COC(=O)C=CCC1CC1**

| bond | radicals formed | bond dissociation enthalpy (eV) |
| --- | --- | --- |
| C-O | [CH3] + [O]C(=O)C=CCC1CC1 | 3.786 |
| C-O | C[O] + O=[C]C=CCC1CC1 | 4.316 |
| C-C | CO[C]=O + [CH]=CCC1CC1 | 4.632 |
| C-C | [CH]=CC(=O)OC + [CH2]C1CC1 | 4.363 |
| C-C | [CH2]C=CC(=O)OC + [CH]1CC1 | 3.577 |
| C-H | [CH2]OC(=O)C=CCC1CC1 + [H] | 4.286 |
| C-H | COC(=O)[C]=CCC1CC1 + [H] | 4.880 |
| C-H | COC(=O)C=[C]CC1CC1 + [H] | 4.714 |
| C-H | COC(=O)C=C[CH]C1CC1 + [H] | 3.523 |
| C-H | COC(=O)C=CC[C]1CC1 + [H] | 4.625 |
| C-H | COC(=O)C=CCC1[CH]C1 + [H] | 4.725 |

**COC(=O)C=CCCN**

| bond | radicals formed | bond dissociation enthalpy (eV) |
| --- | --- | --- |
| C-O | [CH3] + NCCC=CC([O])=O | 3.801 |
| C-O | C[O] + NCCC=C[C]=O | 4.323 |
| C-C | CO[C]=O + [CH]=CCCN | 4.621 |
| C-C | [CH]=CC(=O)OC + [CH2]CN | 4.507 |
| C-C | [CH2]C=CC(=O)OC + [CH2]N | 2.885 |
| C-N | [CH2]CC=CC(=O)OC + [NH2] | 3.753 |
| C-H | [CH2]OC(=O)C=CCCN + [H] | 4.300 |
| C-H | COC(=O)[C]=CCCN + [H] | 4.866 |
| C-H | COC(=O)C=[C]CCN + [H] | 4.685 |
| C-H | COC(=O)C=C[CH]CN + [H] | 3.672 |
| C-H | COC(=O)C=CC[CH]N + [H] | 3.982 |
| N-H | COC(=O)C=CCC[NH] + [H] | 4.374 |

**COC(=O)C=CCCc1ccccc1**

| bond | radicals formed | bond dissociation enthalpy (eV) |
| --- | --- | --- |
| C-O | [CH3] + [O]C(=O)C=CCCc1ccccc1 | 3.793 |
| C-O | C[O] + O=[C]C=CCCc1ccccc1 | 4.324 |
| C-C | CO[C]=O + [CH]=CCCc1ccccc1 | 4.630 |
| C-C | [CH]=CC(=O)OC + [CH2]Cc1ccccc1 | 4.503 |
| C-C | [CH2]C=CC(=O)OC + [CH2]c1ccccc1 | 2.664 |
| C-C | [CH2]CC=CC(=O)OC + [c]1ccccc1 | 4.483 |
| C-H | [CH2]OC(=O)C=CCCc1ccccc1 + [H] | 4.286 |
| C-H | COC(=O)[C]=CCCc1ccccc1 + [H] | 4.840 |
| C-H | COC(=O)C=[C]CCc1ccccc1 + [H] | 4.698 |
| C-H | COC(=O)C=C[CH]Cc1ccccc1 + [H] | 3.668 |
| C-H | COC(=O)C=CC[CH]c1ccccc1 + [H] | 3.858 |
| C-H | COC(=O)C=CCCc1[c]cccc1 + [H] | 4.888 |
| C-H | COC(=O)C=CCCc1c[c]ccc1 + [H] | 4.881 |
| C-H | COC(=O)C=CCCc1cc[c]cc1 + [H] | 4.894 |

**COC(=O)C=CCSC**

| bond | radicals formed | bond dissociation enthalpy (eV) |
| --- | --- | --- |
| C-O | [CH3] + CSCC=CC([O])=O | 3.812 |
| C-O | C[O] + CSCC=C[C]=O | 4.324 |
| C-C | CO[C]=O + [CH]=CCSC | 4.612 |
| C-C | [CH]=CC(=O)OC + [CH2]SC | 4.166 |
| C-S | [CH2]C=CC(=O)OC + C[S] | 2.482 |
| C-S | COC(=O)C=CC[S] + [CH3] | 3.258 |
| C-H | [CH2]OC(=O)C=CCSC + [H] | 4.292 |
| C-H | COC(=O)[C]=CCSC + [H] | 4.857 |
| C-H | COC(=O)C=[C]CSC + [H] | 4.733 |
| C-H | COC(=O)C=C[CH]SC + [H] | 3.440 |
| C-H | [CH2]SCC=CC(=O)OC + [H] | 4.091 |

**COC(=O)C=CC[N+](=O)[O-]**

| bond | radicals formed | bond dissociation enthalpy (eV) |
| --- | --- | --- |
| C-O | [CH3] + [O]C(=O)C=CC[N+](=O)[O-] | 3.890 |
| C-O | C[O] + O=[C]C=CC[N+](=O)[O-] | 4.387 |
| C-C | CO[C]=O + [CH]=CC[N+](=O)[O-] | 4.582 |
| C-C | [CH]=CC(=O)OC + [CH2][N+](=O)[O-] | 4.396 |
| C-H | [CH2]OC(=O)C=CC[N+](=O)[O-] + [H] | 4.309 |
| C-H | COC(=O)[C]=CC[N+](=O)[O-] + [H] | 4.892 |
| C-H | COC(=O)C=[C]C[N+](=O)[O-] + [H] | 4.803 |
| C-H | COC(=O)C=C[CH][N+](=O)[O-] + [H] | 3.619 |
| C-N | [CH2]C=CC(=O)OC + O=[N+][O-] | 1.853 |